**Deprotonation enthalpies of CC(=O)OC(C)C[SiH3], calculated (gas phase, 298.15 K, ±0.5 kcal/mol)**

ion formed: atom; deprotonation enthalpy (kcal/mol)
[CH2-]C(=O)OC(C)C[SiH3]: C; 368.3